# Conformers (computed, isolated molecules, atoms numbered as in the SMILES, hydrogens last, machine-learned potential, ±0.004 eV)

## C=Cc1coc(CO)n1

conformer	shape	ΔE (eV)
1	C1-C2-C3-C4 -180°; O5-C6-C7-O8 -180°; C6-C7-O8-H16 0°; hydrogen bond O8-H···N9 2.15 Å	0.000
2	C1-C2-C3-C4 180°; O5-C6-C7-O8 -55°; C6-C7-O8-H16 62°	0.065
3	C1-C2-C3-C4 3°; O5-C6-C7-O8 -179°; C6-C7-O8-H16 -2°; hydrogen bond O8-H···N9 2.15 Å	0.079
4	C1-C2-C3-C4 -178°; O5-C6-C7-O8 64°; C6-C7-O8-H16 -172°	0.121
5	C1-C2-C3-C4 0°; O5-C6-C7-O8 -57°; C6-C7-O8-H16 61°	0.142

## O=N[C@H](C[SiH3])c1ccncc1

conformer	shape	ΔE (eV)
1	O1-N2-C3-C4 -107°; N2-C3-C4-Si5 -178°; N2-C3-C6-C7 -129°	0.000
2	O1-N2-C3-C4 -115°; N2-C3-C4-Si5 70°; N2-C3-C6-C7 -122°	0.063
3	O1-N2-C3-C4 -99°; N2-C3-C4-Si5 -61°; N2-C3-C6-C7 25°	0.097

## O=C(CCO)n1nncc1C#Cc1nccnc1O

conformer	shape	ΔE (eV)
1	O1-C2-C3-C4 86°; C2-C3-C4-O5 54°; C3-C4-O5-H24 51°; O1-C2-N6-N7 -177°; N17-C18-O19-H28 180°; hydrogen bond O19-H···O1 1.98 Å	0.000
2	O1-C2-C3-C4 111°; C2-C3-C4-O5 -49°; C3-C4-O5-H24 176°; O1-C2-N6-N7 172°; N17-C18-O19-H28 180°; hydrogen bond O19-H···O1 1.98 Å	0.035
3	O1-C2-C3-C4 -110°; C2-C3-C4-O5 -104°; C3-C4-O5-H24 53°; O1-C2-N6-N7 179°; N17-C18-O19-H28 180°; hydrogen bond O5-H···N7 2.04 Å; hydrogen bond O19-H···O1 1.99 Å	0.048
4	O1-C2-C3-C4 -2°; C2-C3-C4-O5 176°; C3-C4-O5-H24 71°; O1-C2-N6-N7 179°; N17-C18-O19-H28 180°; hydrogen bond O19-H···O1 1.99 Å	0.070
5	O1-C2-C3-C4 -2°; C2-C3-C4-O5 64°; C3-C4-O5-H24 -70°; O1-C2-N6-N7 179°; N17-C18-O19-H28 0°; hydrogen bond O5-H···O1 2.23 Å	0.076

## N[C@]1(N(C/N=C(\c2cncnc2)C(F)(F)F)B(O)O)CCCNC1

conformer	shape	ΔE (eV)
1	H25-N1-C2-N3 -50°; N1-C2-N3-C4 -142°; C2-N3-C4-N5 151°; N3-C4-N5-C6 -81°; N5-C6-C7-C8 -94°; N1 on C2 axial; N3 on C2 equatorial; hydrogen bond N1-H···O19 2.09 Å; hydrogen bond O18-H···N5 1.96 Å	0.000
2	H25-N1-C2-N3 -53°; N1-C2-N3-C4 -136°; C2-N3-C4-N5 -76°; N3-C4-N5-C6 -125°; N5-C6-C7-C8 -63°; N1 on C2 axial; N3 on C2 equatorial; hydrogen bond N1-H···O19 2.10 Å	0.015
3	H25-N1-C2-N3 -54°; N1-C2-N3-C4 -140°; C2-N3-C4-N5 -64°; N3-C4-N5-C6 -75°; N5-C6-C7-C8 -81°; N1 on C2 axial; N3 on C2 equatorial; hydrogen bond N1-H···O19 2.09 Å	0.041
4	H25-N1-C2-N3 80°; N1-C2-N3-C4 -136°; C2-N3-C4-N5 -68°; N3-C4-N5-C6 -86°; N5-C6-C7-C8 -81°; N1 on C2 axial; N3 on C2 equatorial	0.251

## N#C[C@H](CO)Cc1ccc(N)cc1

conformer	shape	ΔE (eV)
1	C2-C3-C4-O5 -64°; C3-C4-O5-H17 69°; C2-C3-C6-C7 -175°; C3-C6-C7-C8 -95°; C9-C10-N11-H22 27°	0.000
2	C2-C3-C4-O5 60°; C3-C4-O5-H17 -67°; C2-C3-C6-C7 -63°; C3-C6-C7-C8 -85°; C9-C10-N11-H22 157°	0.031
3	C2-C3-C4-O5 59°; C3-C4-O5-H17 -67°; C2-C3-C6-C7 -175°; C3-C6-C7-C8 -106°; C9-C10-N11-H22 156°	0.031
4	C2-C3-C4-O5 176°; C3-C4-O5-H17 -179°; C2-C3-C6-C7 65°; C3-C6-C7-C8 -84°; C9-C10-N11-H22 27°	0.034
5	C2-C3-C4-O5 179°; C3-C4-O5-H17 -78°; C2-C3-C6-C7 64°; C3-C6-C7-C8 -86°; C9-C10-N11-H22 157°	0.051

## CC(C)c1nnco1

conformer	shape	ΔE (eV)
1	C1-C2-C4-N5 119°	0.000
2	C1-C2-C4-N5 -60°	0.035